Tautomers, computed (gas phase, 298.15 K, ±3 kJ/mol)

| tautomer A | tautomer B | ΔH (A to B) (kJ/mol) | ΔG (A to B) (kJ/mol) |
| --- | --- | --- | --- |
| C=Cc1cccc(C=CCNC(C)=O)c1 | C=Cc1cccc(C=CCN=C(C)O)c1 | 55 | 56 |
| C=Cc1cccc(C=CCNC(C)=O)c1 | C=Cc1cccc(C=CCNC(=C)O)c1 | 104 | 108 |